Calculated conformers (gas phase, atoms numbered as in the SMILES, hydrogens last, from a machine-learned potential, ±0.4 kJ/mol)

**O=C(O/C=N/[C@@H]1CCC[C@H]2CCC[C@H]21)c1cccnc1**

{"conformer": "1", "shape": "O1-C2-O3-C4 0°; C2-O3-C4-N5 178°; C4-N5-C6-C7 -120°; O1-C2-C15-C16 1°; N5 on C6 equatorial; C11 on C10 axial; C13 on C14 equatorial", "energy_above_the_lowest_kj_per_mol": 0.00}
{"conformer": "2", "shape": "O1-C2-O3-C4 1°; C2-O3-C4-N5 -179°; C4-N5-C6-C7 5°; O1-C2-C15-C16 -180°; N5 on C6 equatorial; C11 on C10 axial; C13 on C14 equatorial", "energy_above_the_lowest_kj_per_mol": 8.04}
{"conformer": "3", "shape": "O1-C2-O3-C4 -1°; C2-O3-C4-N5 178°; C4-N5-C6-C7 124°; O1-C2-C15-C16 -178°; N5 on C6 axial; C11 on C10 equatorial; C13 on C14 axial", "energy_above_the_lowest_kj_per_mol": 11.52}
{"conformer": "4", "shape": "O1-C2-O3-C4 1°; C2-O3-C4-N5 -176°; C4-N5-C6-C7 -118°; O1-C2-C15-C16 0°", "energy_above_the_lowest_kj_per_mol": 11.94}
{"conformer": "5", "shape": "O1-C2-O3-C4 2°; C2-O3-C4-N5 -179°; C4-N5-C6-C7 -125°; O1-C2-C15-C16 -180°", "energy_above_the_lowest_kj_per_mol": 12.21}

**N#CCC(=O)Cc1ccc(F)cc1**

{"conformer": "1", "shape": "C2-C3-C4-O5 144°; C3-C4-C6-C7 -60°; C4-C6-C7-C8 109°", "energy_above_the_lowest_kj_per_mol": 0.00}
{"conformer": "2", "shape": "C2-C3-C4-O5 151°; C3-C4-C6-C7 -176°; C4-C6-C7-C8 -106°", "energy_above_the_lowest_kj_per_mol": 8.67}

**CC(=O)Oc1ccc[nH]1**

{"conformer": "1", "shape": "C1-C2-O4-C5 -180°; C2-O4-C5-C6 180°; hydrogen bond N9-H···O3 2.03 Å", "energy_above_the_lowest_kj_per_mol": 0.00}
{"conformer": "2", "shape": "C1-C2-O4-C5 180°; C2-O4-C5-C6 1°", "energy_above_the_lowest_kj_per_mol": 7.51}
{"conformer": "3", "shape": "C1-C2-O4-C5 -1°; C2-O4-C5-C6 84°", "energy_above_the_lowest_kj_per_mol": 19.85}

**C=C[SiH2]Cc1ccccc1**

{"conformer": "1", "shape": "C1-C2-Si3-C4 118°; C2-Si3-C4-C5 57°; Si3-C4-C5-C6 87°", "energy_above_the_lowest_kj_per_mol": 0.00}
{"conformer": "2", "shape": "C1-C2-Si3-C4 110°; C2-Si3-C4-C5 -59°; Si3-C4-C5-C6 93°", "energy_above_the_lowest_kj_per_mol": 1.19}
{"conformer": "3", "shape": "C1-C2-Si3-C4 113°; C2-Si3-C4-C5 -61°; Si3-C4-C5-C6 -89°", "energy_above_the_lowest_kj_per_mol": 1.22}
{"conformer": "4", "shape": "C1-C2-Si3-C4 -115°; C2-Si3-C4-C5 -179°; Si3-C4-C5-C6 -84°", "energy_above_the_lowest_kj_per_mol": 2.10}

**CC(C)(C)c1cccc(OCCl)c1**

{"conformer": "1", "shape": "C1-C2-C5-C6 -4°; C8-C9-O10-C11 170°; C9-O10-C11-Cl12 79°", "energy_above_the_lowest_kj_per_mol": 0.00}
{"conformer": "2", "shape": "C1-C2-C5-C6 120°; C8-C9-O10-C11 -7°; C9-O10-C11-Cl12 79°", "energy_above_the_lowest_kj_per_mol": 1.20}
{"conformer": "3", "shape": "C1-C2-C5-C6 -180°; C8-C9-O10-C11 0°; C9-O10-C11-Cl12 -180°", "energy_above_the_lowest_kj_per_mol": 13.29}
{"conformer": "4", "shape": "C1-C2-C5-C6 0°; C8-C9-O10-C11 -180°; C9-O10-C11-Cl12 180°", "energy_above_the_lowest_kj_per_mol": 14.00}

**CC(=O)OCC(=O)Nc1cccc(C(C)C)c1**

{"conformer": "1", "shape": "C1-C2-O4-C5 176°; C2-O4-C5-C6 89°; O4-C5-C6-O7 110°; C5-C6-N8-C9 176°; C6-N8-C9-C10 -179°; hydrogen bond N8-H···O3 2.01 Å", "energy_above_the_lowest_kj_per_mol": 0.00}
{"conformer": "2", "shape": "C1-C2-O4-C5 176°; C2-O4-C5-C6 89°; O4-C5-C6-O7 113°; C5-C6-N8-C9 177°; C6-N8-C9-C10 -175°; hydrogen bond N8-H···O3 1.99 Å", "energy_above_the_lowest_kj_per_mol": 0.06}
{"conformer": "3", "shape": "C1-C2-O4-C5 177°; C2-O4-C5-C6 88°; O4-C5-C6-O7 111°; C5-C6-N8-C9 178°; C6-N8-C9-C10 0°; hydrogen bond N8-H···O3 2.01 Å", "energy_above_the_lowest_kj_per_mol": 1.33}
{"conformer": "4", "shape": "C1-C2-O4-C5 174°; C2-O4-C5-C6 89°; O4-C5-C6-O7 111°; C5-C6-N8-C9 178°; C6-N8-C9-C10 -1°; hydrogen bond N8-H···O3 1.99 Å", "energy_above_the_lowest_kj_per_mol": 1.40}
{"conformer": "5", "shape": "C1-C2-O4-C5 180°; C2-O4-C5-C6 -179°; O4-C5-C6-O7 179°; C5-C6-N8-C9 180°; C6-N8-C9-C10 1°", "energy_above_the_lowest_kj_per_mol": 2.11}